Proton affinities (computed, isolated molecules, 298.15 K, ±0.5 kcal/mol)

FC(F)N1C=CC=CC1

ion formed: atom | proton affinity (kcal/mol)
- FC(F)[NH+]1C=CC=CC1: N | 203.5

Fc1ccc(N2C=CC=CC2)cc1

- Fc1ccc([NH+]2C=CC=CC2)cc1: N | 214.3